## Reaction thermochemistry (calculated, gas phase, 298.15 K, ±4 kJ/mol)

reaction	type	heat of reaction (kJ/mol)	ΔG (kJ/mol)
COc1cccc(S(=O)(=O)NCF)c1 + nitric acid, O[N+](=O)[O-] → COc1cc(S(=O)(=O)NCF)ccc1[N+](=O)[O-] + water, O	nitration of the aromatic ring with nitric acid	-96	-91
COc1cccc(S(=O)(=O)NCF)c1 + chlorine, ClCl → COc1cc(Cl)cc(S(=O)(=O)NCF)c1 + hydrogen chloride, Cl	chlorination of the aromatic ring	-117	-115
CC(=O)Cc1cccc(C=CS(C)(=O)=O)c1 + bromine, BrBr → CC(=O)Cc1cccc(C(Br)C(Br)S(C)(=O)=O)c1	addition of bromine to the C=C bond	-87	-34
CC(=O)Cc1cccc(C=CS(C)(=O)=O)c1 + nitric acid, O[N+](=O)[O-] → CC(=O)Cc1cc(C=CS(C)(=O)=O)cc([N+](=O)[O-])c1 + water, O	nitration of the aromatic ring with nitric acid	-123	-116
CCC=CC=C[Si](C)(C)C + hydrogen, [H][H] → CCC=CCC[Si](C)(C)C	hydrogenation of the C=C bond	-96	-61
CCC=CC=C[Si](C)(C)C + hydrogen bromide, Br → CCC(Br)CC=C[Si](C)(C)C	addition of hydrogen bromide to the C=C bond	-56	-8